# Reaction enthalpies from bond strengths, calculated (isolated molecules, 298.15 K, bond dissociation enthalpies in kJ/mol, machine-learned potential, ±2 kJ/mol)

CSCCCS(C)(=O)=O + Cl (hydrogen chloride) → CSCCCl + CS(C)(=O)=O (dimethyl sulfone)
Broken: C-C in CSCCCS(C)(=O)=O 387.1, Cl-H in Cl (hydrogen chloride) 431.1
Formed: C-Cl in CSCCCl 351.0, C-H in CS(C)(=O)=O (dimethyl sulfone) 437.7
ΔH = 818.2 - 788.7 = 29.5 kJ/mol